# Electron affinities of radicals (computed, isolated molecules, 298.15 K, ±0.4 kcal/mol)

| radical | anion | electron affinity (kcal/mol) |
| --- | --- | --- |
| CC=CO[O] | CC=CO[O-] | 38.0 |
| CC=C[CH]C(C)=O | CC=C[CH-]C(C)=O | 38.3 |
| [CH2]C(=O)CC=CC | [CH2-]C(=O)CC=CC | 43.8 |
| CC=CCC[O] | CC=CCC[O-] | 43.8 |
| CC=COS([O])(=O)=O | CC=COS(=O)(=O)[O-] | 115.3 |